Distorted molecules: calculated forces (eV/Å, ±0.009) and positions (Å); atoms in the order of the SMILES, hydrogens last

C[S@@](=O)[C@@H]1C(=O)NC(=O)[C@@H]1C(N)=O:

Energy above the relaxed shape: 0.454 eV

atom Fx Fy Fz x y z
C1 0.500 -0.697 -1.445 0.747 1.701 2.311
S2 -0.257 -0.465 1.006 0.103 1.591 0.603
O3 0.482 -0.006 -0.502 1.264 1.316 -0.257
C4 0.778 0.907 -0.287 -0.750 -0.107 0.729
C5 -0.371 -0.402 2.139 0.194 -1.063 1.431
O6 -0.057 0.286 -2.512 0.322 -1.226 2.653
N7 -1.224 1.273 0.722 0.892 -1.738 0.437
C8 1.130 -1.319 -3.848 0.459 -1.429 -0.810
O9 -1.478 1.302 2.695 0.997 -1.877 -1.860
C10 1.126 -0.257 0.021 -0.843 -0.618 -0.705
C11 0.402 -0.446 -0.390 -1.158 0.401 -1.821
N12 -0.032 -2.270 4.126 -0.630 0.111 -3.055
O13 0.205 -0.245 -0.201 -1.890 1.340 -1.567
H14 -0.063 0.040 -0.042 1.502 0.933 2.469
H15 0.330 0.817 0.129 1.184 2.669 2.355
H16 -1.024 -0.081 0.928 -0.047 1.593 2.990
H17 -0.520 -0.112 0.491 -1.683 0.076 1.212
H18 1.005 -0.765 0.150 1.637 -2.348 0.624
H19 -0.418 -0.172 -0.195 -1.608 -1.383 -0.720
H20 -0.457 2.414 -2.860 -0.800 0.752 -3.718
H21 -0.059 0.195 -0.126 0.070 -0.619 -3.116

COc1ccc(N(S)C(=O)O)cc1:

Energy above the relaxed shape: 0.277 eV

atom Fx Fy Fz x y z
C1 -0.715 0.418 1.253 -3.460 1.102 -1.625
O2 -1.860 -0.332 -0.285 -3.077 0.065 -0.744
C3 1.412 -0.608 0.529 -1.822 -0.010 -0.348
C4 0.577 -0.974 1.024 -0.837 0.881 -0.748
C5 -0.001 2.271 -2.123 0.460 0.688 -0.221
C6 0.998 -1.399 1.956 0.762 -0.342 0.572
N7 1.125 -0.177 -1.269 2.095 -0.521 1.105
S8 -0.086 0.446 -0.269 2.365 -0.482 2.782
C9 -1.554 0.489 0.161 3.151 -0.707 0.161
O10 0.431 -0.102 1.284 2.965 -0.744 -1.043
O11 0.123 -0.148 -0.615 4.347 -0.797 0.767
C12 -0.440 -0.600 -0.309 -0.219 -1.233 0.997
C13 -0.625 1.195 -0.421 -1.495 -1.110 0.516
H14 0.513 -0.041 0.180 -4.534 0.986 -1.830
H15 -0.157 -0.155 -0.111 -3.272 2.078 -1.156
H16 0.671 -0.106 -1.292 -2.908 1.048 -2.518
H17 -0.058 0.486 -0.305 -1.035 1.674 -1.426
H18 -0.458 -0.427 0.320 1.255 1.373 -0.560
H19 -0.010 -0.415 -0.011 2.455 0.869 2.929
H20 -0.178 0.056 0.320 4.972 -0.934 0.035
H21 0.194 0.139 0.078 0.010 -2.073 1.637
H22 0.096 -0.013 -0.095 -2.296 -1.769 0.824

CC(=O)Cc1ccc(CC(=O)O)[nH]1:

Energy above the relaxed shape: 0.625 eV

atom Fx Fy Fz x y z
C1 -0.414 -2.825 -0.646 3.022 -1.623 0.975
C2 -1.070 -1.159 1.552 2.438 -0.295 1.193
O3 1.302 2.825 -1.410 2.938 0.678 0.759
C4 -1.177 -2.017 -2.363 1.180 -0.180 2.036
C5 1.747 0.413 0.840 -0.012 -0.427 1.076
C6 -0.286 -1.570 1.150 -0.998 -1.364 1.048
C7 0.214 0.611 0.246 -1.825 -1.110 -0.077
C8 -1.719 -0.746 -1.801 -1.289 0.018 -0.672
C9 1.830 -0.657 0.492 -1.814 0.672 -1.959
C10 -3.622 -3.140 -2.921 -1.706 2.172 -1.888
O11 4.087 2.827 2.734 -0.866 2.782 -1.402
O12 -0.557 1.110 -0.129 -2.676 2.725 -2.628
N13 -0.722 -0.089 0.011 -0.157 0.373 -0.022
H14 -0.336 0.384 0.400 3.843 -1.644 0.241
H15 0.982 1.002 0.710 2.226 -2.352 0.579
H16 -0.256 0.248 -0.475 3.388 -2.049 1.932
H17 -0.031 -0.270 0.689 1.144 -0.962 2.764
H18 0.103 1.525 0.870 1.089 0.779 2.430
H19 0.013 0.927 -0.762 -1.092 -2.195 1.785
H20 0.194 0.121 -0.061 -2.728 -1.635 -0.357
H21 -0.683 0.350 0.733 -1.146 0.367 -2.820
H22 -0.051 0.018 0.159 -2.817 0.340 -2.198
H23 -0.154 -0.554 -0.143 -2.527 3.691 -2.579
H24 0.608 0.666 0.124 0.326 1.203 -0.261

C#C[C@@H]1O[C@@H]1[SiH3]:

Energy above the relaxed shape: 0.617 eV

atom Fx Fy Fz x y z
C1 3.382 -3.455 0.747 1.540 -1.888 -0.871
C2 -0.059 0.072 -0.019 0.713 -1.031 -1.051
C3 -0.005 -0.010 0.003 -0.299 -0.028 -1.285
O4 0.008 0.022 -0.005 0.082 1.335 -1.136
C5 -0.015 -0.001 0.007 -0.859 0.783 -0.184
Si6 0.017 0.012 -0.001 -0.263 0.654 1.589
H7 -3.316 3.376 -0.733 2.423 -2.786 -0.675
H8 0.004 -0.006 -0.001 -0.937 -0.213 -2.140
H9 -0.006 0.002 0.000 -1.876 1.130 -0.354
H10 0.001 -0.005 -0.001 -0.512 1.948 2.252
H11 -0.003 -0.004 0.001 1.172 0.341 1.608
H12 -0.008 -0.005 0.003 -1.038 -0.395 2.279

C=C[C@@H](N/C=C\NC(C)=O)c1ccco1:

Energy above the relaxed shape: 0.453 eV

atom Fx Fy Fz x y z
C1 0.160 -0.515 3.417 -0.756 0.530 3.287
C2 -0.754 -1.635 -1.520 -1.105 0.031 2.143
C3 0.419 0.988 0.028 -0.817 0.688 0.848
N4 0.154 -0.180 0.326 0.087 -0.147 0.076
C5 0.382 0.080 -0.837 0.418 0.258 -1.185
C6 -0.106 -0.025 -0.205 1.459 -0.148 -1.945
N7 -1.119 1.056 -0.890 2.453 -1.103 -1.568
C8 0.545 -0.853 2.291 3.064 -1.196 -0.405
C9 -0.273 0.616 0.643 4.091 -2.319 -0.280
O10 0.111 0.025 -0.684 2.797 -0.522 0.597
C11 -1.243 0.771 -0.923 -2.048 0.986 0.111
C12 3.340 0.131 1.756 -2.658 2.156 -0.338
C13 -3.882 -0.064 -2.152 -3.787 1.776 -0.991
C14 -0.156 1.497 -0.165 -3.872 0.403 -0.928
O15 0.372 -0.370 0.384 -2.813 -0.074 -0.267
H16 0.151 0.606 -1.324 -0.960 -0.005 4.262
H17 0.176 0.538 -0.183 -0.208 1.439 3.401
H18 0.129 0.426 0.261 -1.601 -0.943 2.040
H19 0.243 -0.150 -0.100 -0.404 1.684 1.078
H20 0.123 -0.142 0.080 0.914 -0.390 0.613
H21 0.027 -0.005 -0.007 -0.265 0.960 -1.648
H22 -0.088 -0.144 0.584 1.552 0.207 -2.977
H23 0.224 -0.407 -0.566 2.773 -1.708 -2.283
H24 0.057 -0.182 0.102 5.003 -1.850 0.081
H25 0.085 0.357 -0.133 3.742 -3.052 0.457
H26 0.137 -0.336 -0.776 4.295 -2.831 -1.191
H27 -0.394 -0.545 -0.097 -2.224 3.152 -0.197
H28 1.317 -1.065 0.830 -4.567 2.438 -1.492
H29 -0.140 -0.473 -0.142 -4.628 -0.266 -1.256

CN(C)COCOCP(C)C:

Energy above the relaxed shape: 5.529 eV

atom Fx Fy Fz x y z
C1 -12.964 1.852 6.148 2.504 -1.127 -0.891
N2 3.904 -1.795 -5.629 2.318 0.156 -1.408
C3 -2.833 6.999 0.087 2.584 -0.115 -2.853
C4 -5.015 3.536 4.250 1.144 0.741 -1.296
O5 -3.294 -0.043 -1.592 -0.009 -0.007 -1.617
C6 5.830 -4.040 5.708 -1.402 0.693 -1.341
O7 1.401 1.195 -1.535 -1.647 0.547 0.108
C8 -8.573 5.847 -4.918 -1.679 -0.854 0.617
P9 -0.669 0.459 6.428 -1.829 -0.876 2.264
C10 -1.011 0.799 -2.225 -2.974 0.527 2.727
C11 -0.235 1.609 1.776 -0.288 0.003 2.733
H12 1.479 1.412 -0.588 1.650 -1.922 -1.090
H13 10.178 -4.246 -2.125 3.306 -1.480 -1.083
H14 1.044 -0.509 -0.143 2.265 -0.993 0.193
H15 -1.539 -1.958 -0.725 1.848 -0.648 -3.332
H16 4.021 -1.531 -0.632 3.519 -0.379 -3.032
H17 0.624 -1.991 0.704 2.435 0.957 -3.358
H18 0.048 0.932 0.238 1.021 0.794 -0.200
H19 1.102 -1.316 0.054 0.975 1.798 -1.697
H20 -0.076 3.563 -0.799 -1.334 1.653 -1.609
H21 -2.835 -2.450 -2.740 -2.036 0.061 -1.751
H22 2.265 -0.881 1.661 -2.707 -1.101 0.030
H23 5.661 -3.947 -2.566 -0.932 -1.375 0.360
H24 0.396 -0.016 0.384 -3.986 0.250 2.358
H25 0.174 -1.378 1.094 -2.775 1.489 2.127
H26 0.403 -0.263 -0.069 -3.075 0.744 3.789
H27 0.119 -0.527 0.240 -0.248 0.982 2.219
H28 1.534 -1.076 -1.021 0.564 -0.559 2.532
H29 -1.141 -0.234 -1.465 -0.093 0.190 3.854

CC(C)[C@@H](O)/C=C/C(=O)C(=O)O:

Energy above the relaxed shape: 0.634 eV

atom Fx Fy Fz x y z
C1 0.228 1.001 -0.537 1.610 2.913 -0.035
C2 -0.523 -0.265 -2.266 0.850 1.717 0.526
C3 0.092 -0.582 2.038 1.789 0.697 1.091
C4 1.570 1.559 0.294 -0.017 1.069 -0.659
O5 -0.524 0.142 1.284 0.901 0.655 -1.688
C6 -1.217 -0.050 -0.610 -0.883 0.035 -0.096
C7 2.102 0.626 -0.468 -0.967 -1.232 -0.525
C8 -0.204 -0.276 -0.085 -1.852 -2.176 0.064
O9 -0.204 -0.164 0.100 -2.741 -1.919 0.851
C10 -2.503 -2.154 1.937 -1.608 -3.622 -0.369
O11 -0.144 0.363 0.232 -0.816 -4.050 -1.148
O12 1.527 1.359 -1.435 -2.527 -4.465 0.354
H13 -0.432 -0.289 -0.557 2.205 3.405 0.769
H14 -0.665 0.345 0.654 2.328 2.570 -0.825
H15 0.906 -1.146 0.658 0.920 3.703 -0.498
H16 -0.462 0.231 0.659 0.134 2.045 1.248
H17 0.215 0.855 -0.534 1.300 -0.210 1.539
H18 -0.375 -0.167 -0.440 2.385 1.144 1.917
H19 0.459 -0.295 -0.737 2.495 0.364 0.369
H20 0.382 -0.453 0.468 -0.672 1.873 -1.087
H21 -0.178 -0.322 -0.838 0.336 0.402 -2.403
H22 0.159 -0.374 0.158 -1.633 0.446 0.582
H23 -0.728 0.228 0.281 -0.175 -1.619 -1.193
H24 0.520 -0.171 -0.257 -3.122 -3.860 0.845

CC(C)[C@@H](O)CC(=O)CB(O)O:

Energy above the relaxed shape: 0.593 eV

atom Fx Fy Fz x y z
C1 1.268 -0.145 0.086 -1.309 -2.511 -1.109
C2 -8.894 3.580 -2.104 -0.135 -1.614 -1.645
C3 1.035 -0.459 0.638 -0.395 -1.448 -3.186
C4 0.946 -0.555 0.141 -0.309 -0.180 -1.036
O5 0.118 -0.535 -0.163 -1.596 0.368 -1.272
C6 -0.039 0.175 0.009 -0.007 -0.201 0.455
C7 0.012 -0.038 0.062 0.058 1.175 1.068
O8 -0.019 0.035 -0.019 -0.235 2.171 0.425
C9 0.023 -0.001 -0.005 0.498 1.293 2.499
B10 0.007 -0.036 0.041 1.639 2.397 2.706
O11 -0.010 0.030 -0.036 1.699 3.490 1.922
O12 -0.007 0.040 -0.032 2.568 2.292 3.697
H13 -0.078 -0.092 0.044 -1.266 -3.470 -1.624
H14 -0.118 -0.122 0.060 -1.168 -2.703 -0.046
H15 0.279 0.283 -0.153 -2.304 -2.092 -1.251
H16 5.394 -2.206 1.213 0.738 -1.970 -1.448
H17 0.021 -0.016 0.423 -1.374 -1.047 -3.442
H18 -0.011 0.007 -0.155 0.364 -0.785 -3.602
H19 -0.008 0.014 -0.149 -0.289 -2.424 -3.658
H20 -0.028 0.112 0.042 0.448 0.445 -1.524
H21 0.098 -0.038 -0.003 -1.548 1.287 -0.991
H22 -0.004 -0.012 0.002 -0.778 -0.757 0.996
H23 0.018 0.001 0.011 0.941 -0.707 0.659
H24 -0.005 0.014 -0.001 0.760 0.318 2.910
H25 -0.009 0.003 0.011 -0.367 1.661 3.060
H26 0.013 0.000 0.018 1.006 3.465 1.250
H27 -0.008 -0.038 0.018 2.481 1.498 4.220